## Bond lengths and angles (calculated, isolated molecules, atoms numbered as in the SMILES, hydrogens last)

### Clc1ccc(C/C=C/c2ccncc2)cc1

| bond | length (Å) |
| --- | --- |
| Cl1-C2 | 1.732 |
| C2:C3 | 1.388 |
| C3:C4 | 1.390 |
| C4:C5 | 1.394 |
| C5-C6 | 1.502 |
| C6-C7 | 1.504 |
| C7=C8 | 1.337 |
| C8-C9 | 1.467 |
| C9:C10 | 1.395 |
| C10:C11 | 1.389 |
| C11:N12 | 1.334 |
| N12:C13 | 1.338 |
| C13:C14 | 1.386 |
| C5:C15 | 1.394 |
| C15:C16 | 1.390 |
| C16:C2 | 1.388 |
| C14:C9 | 1.397 |

| angle | value (degrees) |
| --- | --- |
| Cl1-C2-C3 | 119.5 |
| Cl1-C2-C16 | 119.5 |
| C3-C2-C16 | 121.0 |
| C2-C3-C4 | 119.1 |
| C3-C4-C5 | 121.2 |
| C4-C5-C6 | 120.8 |
| C4-C5-C15 | 118.5 |
| C6-C5-C15 | 120.7 |
| C5-C6-C7 | 114.5 |
| C6-C7-C8 | 125.4 |
| C7-C8-C9 | 125.1 |
| C8-C9-C10 | 119.7 |
| C8-C9-C14 | 123.7 |
| C10-C9-C14 | 116.7 |

### FC(F)(F)C/C=C\C1CC1

| bond | length (Å) |
| --- | --- |
| F1-C2 | 1.339 |
| C2-F3 | 1.339 |
| C2-F4 | 1.340 |
| C2-C5 | 1.506 |
| C5-C6 | 1.497 |
| C6=C7 | 1.335 |
| C7-C8 | 1.488 |
| C8-C9 | 1.503 |
| C9-C10 | 1.502 |
| C10-C8 | 1.507 |

| angle | value (degrees) |
| --- | --- |
| F1-C2-F3 | 107.1 |
| F1-C2-F4 | 107.1 |
| F1-C2-C5 | 111.1 |
| F3-C2-F4 | 107.0 |
| F3-C2-C5 | 112.2 |
| F4-C2-C5 | 112.0 |
| C2-C5-C6 | 112.7 |
| C5-C6-C7 | 124.6 |
| C6-C7-C8 | 125.8 |
| C7-C8-C9 | 118.8 |
| C7-C8-C10 | 120.6 |
| C9-C8-C10 | 59.9 |
| C8-C9-C10 | 60.2 |
| C9-C10-C8 | 59.9 |

### FC(F)(F)O/C=C\CC1CCC1

| bond | length (Å) |
| --- | --- |
| F1-C2 | 1.318 |
| C2-F3 | 1.336 |
| C2-F4 | 1.335 |
| C2-O5 | 1.343 |
| O5-C6 | 1.393 |
| C6=C7 | 1.326 |
| C7-C8 | 1.495 |
| C8-C9 | 1.519 |
| C9-C10 | 1.545 |
| C10-C11 | 1.544 |
| C11-C12 | 1.545 |
| C12-C9 | 1.546 |

| angle | value (degrees) |
| --- | --- |
| F1-C2-F3 | 108.6 |
| F1-C2-F4 | 108.6 |
| F1-C2-O5 | 108.1 |
| F3-C2-F4 | 106.8 |
| F3-C2-O5 | 112.4 |
| F4-C2-O5 | 112.3 |
| C2-O5-C6 | 115.5 |
| O5-C6-C7 | 120.1 |
| C6-C7-C8 | 125.7 |
| C7-C8-C9 | 111.6 |
| C8-C9-C10 | 118.4 |
| C8-C9-C12 | 118.4 |
| C10-C9-C12 | 88.2 |
| C9-C10-C11 | 88.2 |